Computed tautomeric equilibria (gas phase, 298.15 K, from a machine-learned potential, ±0.5 kcal/mol)

tautomer A	tautomer B	ΔH (A to B) (kcal/mol)	ΔG (A to B) (kcal/mol)
COC(=O)c1cc(CO)n[nH]1	COC(=O)c1cc(CO)[nH]n1	2.2	2.3
COC(=O)C1C=C(CO)N=N1	COC(=O)c1cc(CO)[nH]n1	-29.8	-29.5
COC(O)=C1C=C(CO)N=N1	COC(=O)c1cc(CO)[nH]n1	-29.3	-29.6